Bonds broken and formed (calculated, gas phase, 298.15 K, bond dissociation enthalpies in kJ/mol, machine-learned potential, ±2 kJ/mol)

CC(C)(C)c1ccccc1N + ClCl -> Cl + CC(C)(C)c1cccc(Cl)c1N: ΔH -128.3 kJ/mol
  broken: H-C in CC(C)(C)c1ccccc1N 470.8, Cl-Cl in ClCl 242.0
  formed: H-Cl in Cl 431.1, C-Cl in CC(C)(C)c1cccc(Cl)c1N 410.0